# Conformers of CCCNC(=O)c1cccc([N+](=O)[O-])c1 (calculated, isolated molecules, atoms numbered as in the SMILES, hydrogens last, machine-learned potential, ±0.1 kcal/mol)

conformer: shape | ΔE (kcal/mol)
- 1: C1-C2-C3-N4 179°; C2-C3-N4-C5 -79°; C3-N4-C5-O6 -4°; N4-C5-C7-C8 -159°; C10-C11-N12-O13 180° | 0.00
- 2: C1-C2-C3-N4 62°; C2-C3-N4-C5 78°; C3-N4-C5-O6 3°; N4-C5-C7-C8 160°; C10-C11-N12-O13 1° | 0.08
- 3: C1-C2-C3-N4 -178°; C2-C3-N4-C5 86°; C3-N4-C5-O6 3°; N4-C5-C7-C8 -157°; C10-C11-N12-O13 0° | 0.14
- 4: C1-C2-C3-N4 62°; C2-C3-N4-C5 -99°; C3-N4-C5-O6 -2°; N4-C5-C7-C8 -158°; C10-C11-N12-O13 -179° | 0.15
- 5: C1-C2-C3-N4 179°; C2-C3-N4-C5 -78°; C3-N4-C5-O6 -5°; N4-C5-C7-C8 25°; C10-C11-N12-O13 -179° | 0.87